Conformers (calculated, gas phase, atoms numbered as in the SMILES, hydrogens last, ±0.4 kJ/mol)

Nc1ccc([C@@H]2C=CCC[C@@H]2[C@H]2CO2)cc1:

| conformer | shape | energy above the lowest (kJ/mol) |
| --- | --- | --- |
| 1 | H17-N1-C2-C3 156°; C4-C5-C6-C7 -147°; C10-C11-C12-C13 99° | 0.0 |
| 2 | H17-N1-C2-C3 156°; C4-C5-C6-C7 35°; C10-C11-C12-C13 99° | 0.3 |
| 3 | H17-N1-C2-C3 156°; C4-C5-C6-C7 -143°; C10-C11-C12-C13 -25° | 4.3 |
| 4 | H17-N1-C2-C3 28°; C4-C5-C6-C7 36°; C10-C11-C12-C13 79° | 11.5 |

Nc1ccc([C@@H]2C=CCC[C@H]2[C@@H]2CO2)cc1:

| conformer | shape | energy above the lowest (kJ/mol) |
| --- | --- | --- |
| 1 | H17-N1-C2-C3 -27°; C4-C5-C6-C7 29°; C10-C11-C12-C13 -93° | 0.0 |
| 2 | H17-N1-C2-C3 155°; C4-C5-C6-C7 29°; C10-C11-C12-C13 -91° | 0.3 |
| 3 | H17-N1-C2-C3 26°; C4-C5-C6-C7 -130°; C10-C11-C12-C13 28° | 0.4 |
| 4 | H17-N1-C2-C3 -27°; C4-C5-C6-C7 60°; C10-C11-C12-C13 176° | 6.4 |
| 5 | H17-N1-C2-C3 155°; C4-C5-C6-C7 32°; C10-C11-C12-C13 171° | 10.0 |

O=C(O)CCC(=O)[C@@H]1CO1:

| conformer | shape | energy above the lowest (kJ/mol) |
| --- | --- | --- |
| 1 | O1-C2-O3-H11 -1°; O1-C2-C4-C5 3°; C2-C4-C5-C6 68°; C4-C5-C6-O7 29°; C5-C6-C8-C9 55° | 0.0 |
| 2 | O1-C2-O3-H11 1°; O1-C2-C4-C5 -18°; C2-C4-C5-C6 -69°; C4-C5-C6-O7 0°; C5-C6-C8-C9 57° | 6.9 |
| 3 | O1-C2-O3-H11 0°; O1-C2-C4-C5 -4°; C2-C4-C5-C6 180°; C4-C5-C6-O7 7°; C5-C6-C8-C9 55° | 9.4 |
| 4 | O1-C2-O3-H11 1°; O1-C2-C4-C5 -9°; C2-C4-C5-C6 -67°; C4-C5-C6-O7 -16°; C5-C6-C8-C9 -135° | 11.6 |
| 5 | O1-C2-O3-H11 -178°; O1-C2-C4-C5 7°; C2-C4-C5-C6 69°; C4-C5-C6-O7 30°; C5-C6-C8-C9 54° | 18.7 |

CC(=O)O[C@@H]1CCCC[C@@H]1N(C)C:

| conformer | shape | energy above the lowest (kJ/mol) |
| --- | --- | --- |
| 1 | C1-C2-O4-C5 179°; C2-O4-C5-C6 -87°; C9-C10-N11-C12 167°; O4 on C5 axial; N11 on C10 equatorial | 0.0 |
| 2 | C1-C2-O4-C5 -180°; C2-O4-C5-C6 -82°; C9-C10-N11-C12 -43°; O4 on C5 axial; N11 on C10 equatorial | 1.4 |
| 3 | C1-C2-O4-C5 180°; C2-O4-C5-C6 -156°; C9-C10-N11-C12 178°; O4 on C5 equatorial; N11 on C10 axial | 4.0 |
| 4 | C1-C2-O4-C5 -179°; C2-O4-C5-C6 -83°; C9-C10-N11-C12 56°; O4 on C5 equatorial; N11 on C10 axial | 6.3 |
| 5 | C1-C2-O4-C5 -171°; C2-O4-C5-C6 -170°; C9-C10-N11-C12 -52°; O4 on C5 equatorial; N11 on C10 axial | 15.8 |

CC(=O)O[C@@H]1CCCC[C@H]1N(C)C:

| conformer | shape | energy above the lowest (kJ/mol) |
| --- | --- | --- |
| 1 | C1-C2-O4-C5 -170°; C2-O4-C5-C6 -142°; C9-C10-N11-C12 49°; O4 on C5 equatorial; N11 on C10 equatorial | 0.0 |
| 2 | C1-C2-O4-C5 179°; C2-O4-C5-C6 -153°; C9-C10-N11-C12 -55°; O4 on C5 axial; N11 on C10 axial | 6.5 |
| 3 | C1-C2-O4-C5 180°; C2-O4-C5-C6 -84°; C9-C10-N11-C12 -178°; O4 on C5 axial; N11 on C10 axial | 7.1 |
| 4 | C1-C2-O4-C5 173°; C2-O4-C5-C6 73°; C9-C10-N11-C12 -74°; O4 on C5 equatorial; N11 on C10 equatorial | 11.0 |
| 5 | C1-C2-O4-C5 -180°; C2-O4-C5-C6 -90°; C9-C10-N11-C12 -81°; O4 on C5 equatorial; N11 on C10 equatorial | 13.8 |

COc1nc(P(C)C)nc(C(=O)c2cocn2)c1C:

| conformer | shape | energy above the lowest (kJ/mol) |
| --- | --- | --- |
| 1 | C1-O2-C3-N4 1°; N4-C5-P6-C7 142°; N9-C10-C11-O12 146°; C10-C11-C13-C14 1° | 0.0 |
| 2 | C1-O2-C3-N4 -1°; N4-C5-P6-C7 -31°; N9-C10-C11-O12 -145°; C10-C11-C13-C14 -3° | 0.0 |
| 3 | C1-O2-C3-N4 0°; N4-C5-P6-C7 50°; N9-C10-C11-O12 -145°; C10-C11-C13-C14 -5° | 0.6 |
| 4 | C1-O2-C3-N4 1°; N4-C5-P6-C7 151°; N9-C10-C11-O12 -133°; C10-C11-C13-C14 -159° | 2.5 |